## Calculated conformers (gas phase, atoms numbered as in the SMILES, hydrogens last, ±0.1 kcal/mol)

### COC(=O)N(C(=O)O)C(F)F

{"conformer": "1", "shape": "C1-O2-C3-O4 0°; O2-C3-N5-C6 180°; C3-N5-C6-O7 180°; N5-C6-O8-H15 0°; C3-N5-C9-F10 -59°; hydrogen bond O8-H···O4 1.64 Å", "relative_energy_kcal_per_mol": 0.00}
{"conformer": "2", "shape": "C1-O2-C3-O4 1°; O2-C3-N5-C6 -179°; C3-N5-C6-O7 180°; N5-C6-O8-H15 0°; C3-N5-C9-F10 120°; hydrogen bond O8-H···O4 1.65 Å", "relative_energy_kcal_per_mol": 3.37}
{"conformer": "3", "shape": "C1-O2-C3-O4 0°; O2-C3-N5-C6 2°; C3-N5-C6-O7 180°; N5-C6-O8-H15 -1°; C3-N5-C9-F10 -60°", "relative_energy_kcal_per_mol": 6.08}
{"conformer": "4", "shape": "C1-O2-C3-O4 6°; O2-C3-N5-C6 -157°; C3-N5-C6-O7 -168°; N5-C6-O8-H15 180°; C3-N5-C9-F10 45°", "relative_energy_kcal_per_mol": 6.21}
{"conformer": "5", "shape": "C1-O2-C3-O4 0°; O2-C3-N5-C6 -1°; C3-N5-C6-O7 2°; N5-C6-O8-H15 -179°; C3-N5-C9-F10 -121°", "relative_energy_kcal_per_mol": 6.83}

### NCCOc1cccc([N+](=O)[O-])c1

{"conformer": "1", "shape": "H14-N1-C2-C3 178°; N1-C2-C3-O4 66°; C2-C3-O4-C5 -179°; C3-O4-C5-C6 -179°; C8-C9-N10-O11 2°", "relative_energy_kcal_per_mol": 0.00}
{"conformer": "2", "shape": "H14-N1-C2-C3 55°; N1-C2-C3-O4 -62°; C2-C3-O4-C5 177°; C3-O4-C5-C6 -178°; C8-C9-N10-O11 180°", "relative_energy_kcal_per_mol": 0.22}
{"conformer": "3", "shape": "H14-N1-C2-C3 -65°; N1-C2-C3-O4 66°; C2-C3-O4-C5 -179°; C3-O4-C5-C6 1°; C8-C9-N10-O11 -1°", "relative_energy_kcal_per_mol": 0.47}
{"conformer": "4", "shape": "H14-N1-C2-C3 -60°; N1-C2-C3-O4 179°; C2-C3-O4-C5 180°; C3-O4-C5-C6 -180°; C8-C9-N10-O11 180°", "relative_energy_kcal_per_mol": 1.19}
{"conformer": "5", "shape": "H14-N1-C2-C3 166°; N1-C2-C3-O4 179°; C2-C3-O4-C5 -179°; C3-O4-C5-C6 -179°; C8-C9-N10-O11 -179°", "relative_energy_kcal_per_mol": 1.20}